Tautomeric equilibria (computed, gas phase, 298.15 K, machine-learned potential, ±2 kJ/mol)

| tautomer A | tautomer B | ΔH (A to B) (kJ/mol) | ΔG (A to B) (kJ/mol) | B at equilibrium (%) |
| --- | --- | --- | --- | --- |
| NC(=O)c1nc(Br)cs1 | N=C(O)c1nc(Br)cs1 | 52.9 | 55.1 | <1 |
| NC(=O)c1nc(C(F)(F)F)cs1 | N=C(O)c1nc(C(F)(F)F)cs1 | 53.0 | 55.2 | <1 |
| NC(=O)c1nc(C2CC2)cs1 | N=C(O)c1nc(C2CC2)cs1 | 56.2 | 58.0 | <1 |